Calculated bonds broken and formed (isolated molecules, 298.15 K, bond dissociation enthalpies in kcal/mol, ±0.5 kcal/mol)

O=C1CC(C(F)F)N1 + Br → FC(F)Br + O=C1CCN1
Broken: C-C in O=C1CC(C(F)F)N1 93.6, Br-H in Br 87.2
Formed: C-Br in FC(F)Br 70.0, C-H in O=C1CCN1 98.0
ΔH = 180.8 - 168.0 = 12.8 kcal/mol